Conformers of CC(=O)[C@H](C)c1[nH]nc(CCN)c1OC(N)=O, calculated (isolated molecules, atoms numbered as in the SMILES, hydrogens last, ±0.1 kcal/mol)

conformer: shape | energy above the lowest (kcal/mol)
1: C1-C2-C4-C5 -128°; C2-C4-C6-N7 53°; N8-C9-C10-C11 -87°; C9-C10-C11-N12 -62°; C10-C11-N12-H30 62° | 0.00
2: C1-C2-C4-C5 -94°; C2-C4-C6-N7 39°; N8-C9-C10-C11 -111°; C9-C10-C11-N12 -70°; C10-C11-N12-H30 -175°; hydrogen bond N7-H···O3 2.20 Å; hydrogen bond N16-H···N12 2.28 Å | 0.93
3: C1-C2-C4-C5 -124°; C2-C4-C6-N7 54°; N8-C9-C10-C11 -98°; C9-C10-C11-N12 -176°; C10-C11-N12-H30 -64° | 0.96
4: C1-C2-C4-C5 -92°; C2-C4-C6-N7 35°; N8-C9-C10-C11 -55°; C9-C10-C11-N12 -46°; C10-C11-N12-H30 82°; hydrogen bond N7-H···O3 2.17 Å; hydrogen bond N16-H···N12 2.09 Å | 1.03
5: C1-C2-C4-C5 -89°; C2-C4-C6-N7 29°; N8-C9-C10-C11 -116°; C9-C10-C11-N12 44°; C10-C11-N12-H30 43°; hydrogen bond N7-H···O3 2.14 Å; hydrogen bond N16-H···N12 2.08 Å | 1.28